Reaction enthalpies from bond strengths (computed, isolated molecules, 298.15 K, bond dissociation enthalpies in kcal/mol, ±0.5 kcal/mol):

N#CC(CN)CS + hydrogen chloride (Cl) → NCl + CC(C#N)CS; broken N-C in N#CC(CN)CS 86.9, Cl-H in hydrogen chloride (Cl) 103.0; formed N-Cl in NCl 61.3, C-H in CC(C#N)CS 103.0; ΔH 189.9 - 164.3 = 25.6 kcal/mol

C=CC(C(N)=O)S(C)=O + ammonia (N) → C=CN + CS(=O)CC(N)=O; broken C-C in C=CC(C(N)=O)S(C)=O 97.7, N-H in ammonia (N) 107.2; formed C-N in C=CN 102.1, C-H in CS(=O)CC(N)=O 97.3; ΔH 204.9 - 199.4 = 5.5 kcal/mol

N#CC=S + hydrogen ([H][H]) → C=S + hydrogen cyanide (C#N); broken C-C in N#CC=S 108.8, H-H in hydrogen ([H][H]) 104.1; formed C-H in C=S 92.0, C-H in hydrogen cyanide (C#N) 126.3; ΔH 212.9 - 218.3 = -5.4 kcal/mol

C=CCC(=O)NCO + hydrogen chloride (Cl) → vinyl chloride (C=CCl) + CC(=O)NCO; broken C-C in C=CCC(=O)NCO 97.2, Cl-H in hydrogen chloride (Cl) 103.0; formed C-Cl in vinyl chloride (C=CCl) 94.6, C-H in CC(=O)NCO 98.4; ΔH 200.2 - 193.0 = 7.2 kcal/mol

C#Cc1cocc1O + chloromethane (CCl) → propyne (C#CC) + Oc1cocc1Cl; broken C-C in C#Cc1cocc1O 148.7, C-Cl in chloromethane (CCl) 83.6; formed C-C in propyne (C#CC) 126.2, C-Cl in Oc1cocc1Cl 102.1; ΔH 232.3 - 228.3 = 4.0 kcal/mol